**Calculated heats of reaction (isolated molecules, 298.15 K, ±0.03 eV)**

| reaction | type | ΔH (eV) | ΔG (eV) |
| --- | --- | --- | --- |
| CC + CCOC(=O)CSC -> CCCOC(=O)CSC + C | reverse of the exchange of groups with methane | -0.125 | -0.081 |
| O=C(O)C=CCCCl + Cl -> CCC=CC(=O)O + ClCl | reverse of the chlorination of a saturated carbon | 1.194 | 1.182 |
| OC(O)([SiH3])CCl + Cl -> CC(O)(O)[SiH3] + ClCl | reverse of the chlorination of a saturated carbon | 1.206 | 1.181 |
| Nc1cc(OCCl)ccn1 + Cl -> COc1ccnc(N)c1 + ClCl | reverse of the chlorination of a saturated carbon | 1.288 | 1.263 |
| NC(N)CF -> N=C(N)CF + [H][H] | reverse of the hydrogenation of the C=N bond | 0.631 | 0.249 |
| OB(O)C(Cl)c1ccsn1 + Cl -> OB(O)Cc1ccsn1 + ClCl | reverse of the chlorination of a saturated carbon | 1.059 | 1.021 |